Isomers of C16H14BrClN2O (calculated, gas phase, 298.15 K, ±0.3 kcal/mol)

| isomer | enthalpy above the lowest of these (kcal/mol) |
| --- | --- |
| C=C[C@@H]1CC[C@H]1[C@H](C=O)c1c(Br)ncc2nc(Cl)ccc12 | 0.0 |
| C=C[C@@H]1CC[C@H]1[C@@H](C=O)c1c(Br)ncc2nc(Cl)ccc12 | 2.1 |
| C=C[C@@H]1CC[C@@H]1[C@H](C=O)c1c(Br)ncc2nc(Cl)ccc12 | 2.2 |
| C=C[C@@H]1CC[C@@H]1[C@@H](C=O)c1c(Br)ncc2nc(Cl)ccc12 | 3.7 |